# Electron affinities of radicals (calculated, isolated molecules, 298.15 K, ±2 kJ/mol)

radical	anion	electron affinity (kJ/mol)
COC[C](N)C(=O)NCN(C)C	COC[C-](N)C(=O)NCN(C)C	134.9
COCC(N)C(=O)[N]CN(C)C	COCC(N)C(=O)[N-]CN(C)C	293.2
COC[C](N)C(=O)NCP(C)C	COC[C-](N)C(=O)NCP(C)C	128.6
COCC([NH])C(=O)NCP(C)C	COCC([NH-])C(=O)NCP(C)C	171.0
COCC(N)C(=O)[N]CP(C)C	COCC(N)C(=O)[N-]CP(C)C	275.5
COC[C](N)C(=O)NCc1ccc(Cl)cc1	COC[C-](N)C(=O)NCc1ccc(Cl)cc1	137.3
COCC([NH])C(=O)NCc1ccc(Cl)cc1	COCC([NH-])C(=O)NCc1ccc(Cl)cc1	170.5
COCC(N)C(=O)[N]Cc1ccc(Cl)cc1	COCC(N)C(=O)[N-]Cc1ccc(Cl)cc1	315.3